## Calculated conformers (isolated molecules, atoms numbered as in the SMILES, hydrogens last, from a machine-learned potential, ±0.4 kJ/mol)

### CS[C@H]1CS[C@]2(N(C)C)CCCC[C@H](OC(F)(F)F)C[C@H]2C1

conformer	shape	ΔE (kJ/mol)
1	C1-S2-C3-C4 68°; S5-C6-N7-C8 65°; C13-C14-O15-C16 123°; C14-O15-C16-F17 58°; S2 on C3 equatorial; N7 on C6 axial; C10 on C6 axial; C20 on C21 equatorial	0.0
2	C1-S2-C3-C4 67°; S5-C6-N7-C8 74°; C13-C14-O15-C16 117°; C14-O15-C16-F17 60°; S2 on C3 equatorial; N7 on C6 axial; C10 on C6 equatorial; C20 on C21 equatorial	4.6
3	C1-S2-C3-C4 167°; S5-C6-N7-C8 65°; C13-C14-O15-C16 67°; C14-O15-C16-F17 163°; S2 on C3 equatorial; N7 on C6 axial; C10 on C6 axial; C20 on C21 equatorial	5.0
4	C1-S2-C3-C4 164°; S5-C6-N7-C8 -64°; C13-C14-O15-C16 145°; C14-O15-C16-F17 179°; S2 on C3 equatorial; N7 on C6 axial; C10 on C6 equatorial; C20 on C21 equatorial	8.7

### CS[C@H]1CS[C@]2(N(C)C)CCCC[C@H](OC(F)(F)F)C[C@@H]2C1

conformer	shape	ΔE (kJ/mol)
1	C1-S2-C3-C4 69°; S5-C6-N7-C8 171°; C13-C14-O15-C16 121°; C14-O15-C16-F17 179°; S2 on C3 equatorial; N7 on C6 axial; C10 on C6 equatorial; C20 on C21 axial	0.0
2	C1-S2-C3-C4 70°; S5-C6-N7-C8 162°; C13-C14-O15-C16 67°; C14-O15-C16-F17 36°; S2 on C3 equatorial; N7 on C6 axial; C10 on C6 equatorial; C20 on C21 axial	2.6
3	C1-S2-C3-C4 -62°; S5-C6-N7-C8 163°; C13-C14-O15-C16 67°; C14-O15-C16-F17 -83°; S2 on C3 equatorial; N7 on C6 axial; C10 on C6 equatorial; C20 on C21 axial	5.9
4	C1-S2-C3-C4 -64°; S5-C6-N7-C8 172°; C13-C14-O15-C16 168°; C14-O15-C16-F17 -42°; S2 on C3 equatorial; N7 on C6 axial; C10 on C6 equatorial; C20 on C21 axial	6.8
5	C1-S2-C3-C4 70°; S5-C6-N7-C8 -59°; C13-C14-O15-C16 145°; C14-O15-C16-F17 55°; S2 on C3 equatorial; N7 on C6 axial; C10 on C6 equatorial; C20 on C21 axial	7.4

### CS[C@H]1CS[C@]2(N(C)C)CCCC[C@@H](OC(F)(F)F)C[C@@H]2C1

conformer	shape	ΔE (kJ/mol)
1	C1-S2-C3-C4 -68°; S5-C6-N7-C8 -60°; C13-C14-O15-C16 -121°; C14-O15-C16-F17 -179°; S2 on C3 equatorial; N7 on C6 axial; C10 on C6 equatorial; C20 on C21 axial	0.0
2	C1-S2-C3-C4 74°; S5-C6-N7-C8 168°; C13-C14-O15-C16 -132°; C14-O15-C16-F17 -58°; S2 on C3 equatorial; N7 on C6 axial; C10 on C6 equatorial; C20 on C21 axial	1.4
3	C1-S2-C3-C4 -64°; S5-C6-N7-C8 -61°; C13-C14-O15-C16 -131°; C14-O15-C16-F17 -178°; S2 on C3 equatorial; N7 on C6 axial; C10 on C6 equatorial; C20 on C21 axial	3.8
4	C1-S2-C3-C4 71°; S5-C6-N7-C8 168°; C13-C14-O15-C16 -142°; C14-O15-C16-F17 -180°; S2 on C3 equatorial; N7 on C6 axial; C10 on C6 equatorial; C20 on C21 axial	5.4
5	C1-S2-C3-C4 68°; S5-C6-N7-C8 168°; C13-C14-O15-C16 -94°; C14-O15-C16-F17 178°; S2 on C3 equatorial; N7 on C6 axial; C10 on C6 equatorial; C20 on C21 axial	5.5

### CS[C@H]1CS[C@@]2(NO)SCCC[C@H]12

conformer	shape	ΔE (kJ/mol)
1	C1-S2-C3-C4 -71°; S5-C6-N7-O8 -48°; C6-N7-O8-H21 52°; S5 on C6 equatorial; N7 on C6 axial; C3 on C13 equatorial	0.0
2	C1-S2-C3-C4 70°; S5-C6-N7-O8 -48°; C6-N7-O8-H21 52°; S5 on C6 equatorial; N7 on C6 axial; C3 on C13 equatorial	1.2
3	C1-S2-C3-C4 145°; S5-C6-N7-O8 -48°; C6-N7-O8-H21 51°; S5 on C6 equatorial; N7 on C6 axial; C3 on C13 equatorial	1.7
4	C1-S2-C3-C4 -71°; S5-C6-N7-O8 -53°; C6-N7-O8-H21 -129°; S5 on C6 equatorial; N7 on C6 axial; C3 on C13 equatorial	6.8
5	C1-S2-C3-C4 66°; S5-C6-N7-O8 -53°; C6-N7-O8-H21 -129°; S5 on C6 equatorial; N7 on C6 axial; C3 on C13 equatorial	8.6

### CS[C@H]1CS[C@@]2(NO)SCCC[C@@H]12

conformer	shape	ΔE (kJ/mol)
1	C1-S2-C3-C4 79°; S5-C6-N7-O8 -55°; C6-N7-O8-H21 52°	0.0
2	C1-S2-C3-C4 70°; S5-C6-N7-O8 -56°; C6-N7-O8-H21 46°; S5 on C6 equatorial; N7 on C6 axial; C3 on C13 axial	6.5
3	C1-S2-C3-C4 173°; S5-C6-N7-O8 -60°; C6-N7-O8-H21 -129°	7.2
4	C1-S2-C3-C4 145°; S5-C6-N7-O8 -56°; C6-N7-O8-H21 46°; S5 on C6 equatorial; N7 on C6 axial; C3 on C13 axial	8.4
5	C1-S2-C3-C4 74°; S5-C6-N7-O8 -173°; C6-N7-O8-H21 -112°	8.9

### CS[C@H]1CS[C@H]2[C@@H]([C@](S)(CNC(N)=O)CN2C(N)=O)[C@]1(Cl)P(C)C

conformer	shape	ΔE (kJ/mol)
1	C1-S2-C3-C4 -62°; C7-C8-S9-H33 -83°; C7-C8-C10-N11 -67°; C8-C10-N11-C12 147°; C10-N11-C12-N13 168°; S2 on C3 equatorial; N16 on C6 equatorial; C8 on C7 equatorial; Cl21 on C20 axial; P22 on C20 equatorial; hydrogen bond N11-H···O19 2.26 Å	0.0
2	C1-S2-C3-C4 -49°; C7-C8-S9-H33 126°; C7-C8-C10-N11 178°; C8-C10-N11-C12 93°; C10-N11-C12-N13 -175°; S2 on C3 equatorial; N16 on C6 equatorial; C8 on C7 equatorial; Cl21 on C20 axial; P22 on C20 equatorial; hydrogen bond N18-H···O14 1.99 Å	5.0
3	C1-S2-C3-C4 78°; C7-C8-S9-H33 -77°; C7-C8-C10-N11 -167°; C8-C10-N11-C12 104°; C10-N11-C12-N13 -168°; S2 on C3 equatorial; N16 on C6 equatorial; C8 on C7 equatorial; Cl21 on C20 axial; P22 on C20 equatorial	5.0
4	C1-S2-C3-C4 79°; C7-C8-S9-H33 -63°; C7-C8-C10-N11 80°; C8-C10-N11-C12 -148°; C10-N11-C12-N13 -173°; S2 on C3 equatorial; N16 on C6 equatorial; C8 on C7 equatorial; Cl21 on C20 axial; P22 on C20 equatorial	12.7
5	C1-S2-C3-C4 -61°; C7-C8-S9-H33 -80°; C7-C8-C10-N11 -65°; C8-C10-N11-C12 152°; C10-N11-C12-N13 -9°; S2 on C3 equatorial; N16 on C6 equatorial; C8 on C7 equatorial; Cl21 on C20 axial; P22 on C20 equatorial	19.2